Vibrations of N#Cn1nnc(CCS)n1, C4H5N5S, computed (isolated molecules, harmonic):

Harmonic vibrations (cm^-1): 33, 62, 117, 140, 184, 234, 266, 346, 438, 469, 554, 599, 662, 678, 711, 741, 835, 921, 976, 989, 1059, 1097, 1158, 1184, 1235, 1277, 1329, 1358, 1379, 1424, 1478, 1480, 1573, 2321, 2700, 3054, 3078, 3117, 3137
Zero-point energy: 265.6 kJ/mol
Entropy at 298.15 K (vibrations below 60 cm^-1 counted as 60): 409.0 J/(mol K)
Rotational constants (GHz): 2.632, 0.618, 0.573